Calculated geometry and vibrations (isolated molecules, Å, at the energy minimum)

**CN(C)[C@@H]1C=CCC[C@@H]1[S@@](C)=O, C9H17NOS**

Harmonic vibrations (cm^-1): 55, 81, 92, 119, 162, 189, 205, 239, 256, 263, 276, 298, 331, 365, 376, 408, 431, 494, 509, 623, 692, 701, 722, 788, 850, 878, 917, 942, 952, 986, 999, 1003, 1036, 1066, 1073, 1083, 1092, 1121, 1123, 1167, 1188, 1205, 1214, 1255, 1274, 1304, 1321, 1330, 1350, 1372, 1382, 1408, 1428, 1443, 1454, 1472, 1475, 1483, 1493, 1500, 1508, 1513, 1522, 1697, 2945, 2961, 3018, 3025, 3042, 3054, 3066, 3074, 3078, 3080, 3100, 3136, 3142, 3149, 3152, 3155, 3173
Zero-point energy: 6.875 eV
Entropy at 298.15 K (vibrations below 60 cm^-1 counted as 60): 471.3 J/(mol K)
Rotational constants (GHz): 1.043, 0.779, 0.527

29
C9H17NOS
C -0.426 1.366 -2.518
N -0.714 0.526 -1.365
C -1.736 -0.453 -1.698
C 0.518 0.000 -0.745
C 0.794 -1.449 -1.034
C 0.678 -2.416 -0.121
C 0.250 -2.177 1.298
C -0.337 -0.782 1.506
C 0.521 0.236 0.771
S -0.036 1.944 1.043
C 0.661 2.122 2.693
O 0.815 2.796 0.169
H -1.357 1.802 -2.879
H 0.239 2.172 -2.218
H 0.027 0.802 -3.347
H -1.466 -1.084 -2.557
H -2.653 0.081 -1.945
H -1.941 -1.108 -0.857
H 1.337 0.594 -1.151
H 1.091 -1.703 -2.045
H 0.911 -3.437 -0.399
H 1.113 -2.314 1.957
H -0.476 -2.937 1.593
H -0.391 -0.562 2.573
H -1.356 -0.733 1.121
H 1.556 0.189 1.126
H 1.738 1.973 2.636
H 0.198 1.415 3.380
H 0.443 3.138 3.012

**CN(C)[C@@H]1C=CCC[C@@H]1[S@](C)=O, C9H17NOS**

Harmonic vibrations (cm^-1): 70, 80, 109, 128, 143, 200, 214, 224, 250, 268, 275, 307, 335, 354, 371, 400, 424, 476, 529, 628, 693, 710, 722, 780, 858, 881, 920, 945, 956, 977, 998, 1004, 1043, 1068, 1073, 1077, 1093, 1118, 1142, 1176, 1190, 1198, 1222, 1264, 1276, 1299, 1317, 1334, 1357, 1376, 1385, 1403, 1428, 1444, 1462, 1474, 1474, 1484, 1492, 1500, 1504, 1518, 1525, 1697, 2967, 2978, 3014, 3021, 3028, 3044, 3060, 3070, 3077, 3091, 3114, 3116, 3138, 3148, 3150, 3167, 3172
Zero-point energy: 6.881 eV
Entropy at 298.15 K (vibrations below 60 cm^-1 counted as 60): 469.2 J/(mol K)
Rotational constants (GHz): 1.012, 0.771, 0.531

29
C9H17NOS
C 0.128 2.739 0.043
N 0.067 1.376 0.545
C -1.073 1.214 1.434
C 0.131 0.398 -0.554
C -1.085 0.372 -1.448
C -1.812 -0.719 -1.703
C -1.537 -2.059 -1.088
C -0.707 -1.925 0.181
C 0.490 -1.016 -0.078
S 1.550 -1.030 1.404
C 2.933 -0.123 0.703
O 2.005 -2.441 1.526
H 0.223 3.423 0.885
H 1.003 2.857 -0.596
H -0.761 3.036 -0.531
H -1.044 2.011 2.175
H -2.037 1.261 0.910
H -1.007 0.269 1.966
H 0.969 0.741 -1.170
H -1.348 1.304 -1.933
H -2.640 -0.645 -2.398
H -2.479 -2.563 -0.868
H -1.015 -2.691 -1.812
H -1.333 -1.513 0.974
H -0.345 -2.895 0.517
H 1.111 -1.496 -0.842
H 3.731 -0.178 1.438
H 3.244 -0.616 -0.217
H 2.639 0.910 0.538

**CN(C)[C@@H]1C=CCC[C@H]1[S@](C)=O, C9H17NOS**

Harmonic vibrations (cm^-1): 42, 65, 93, 138, 152, 208, 223, 232, 244, 251, 263, 267, 344, 382, 388, 401, 445, 474, 535, 586, 673, 689, 705, 780, 852, 885, 936, 952, 961, 966, 990, 1004, 1050, 1067, 1080, 1097, 1101, 1112, 1124, 1172, 1180, 1191, 1216, 1246, 1272, 1307, 1308, 1322, 1361, 1376, 1380, 1407, 1430, 1445, 1454, 1469, 1475, 1486, 1490, 1499, 1505, 1509, 1523, 1701, 2954, 2971, 3014, 3028, 3033, 3039, 3055, 3071, 3072, 3072, 3090, 3117, 3124, 3142, 3149, 3168, 3171
Zero-point energy: 6.866 eV
Entropy at 298.15 K (vibrations below 60 cm^-1 counted as 60): 472.9 J/(mol K)
Rotational constants (GHz): 0.962, 0.791, 0.538

29
C9H17NOS
C -0.664 -1.529 2.121
N -0.623 -1.085 0.739
C -1.956 -1.059 0.163
C 0.116 0.176 0.590
C -0.705 1.385 0.967
C -0.793 2.504 0.247
C -0.010 2.712 -1.015
C 1.159 1.739 -1.092
C 0.705 0.309 -0.813
S 2.196 -0.753 -0.994
C 1.403 -2.327 -1.328
O 2.821 -0.857 0.352
H 0.352 -1.621 2.501
H -1.228 -0.852 2.779
H -1.142 -2.507 2.167
H -2.352 -2.074 0.141
H -1.921 -0.687 -0.859
H -2.660 -0.429 0.724
H 0.970 0.099 1.271
H -1.271 1.304 1.888
H -1.438 3.307 0.584
H 0.359 3.738 -1.058
H -0.664 2.587 -1.884
H 1.908 2.016 -0.346
H 1.640 1.791 -2.070
H -0.004 -0.018 -1.578
H 2.207 -3.055 -1.414
H 0.728 -2.560 -0.510
H 0.867 -2.253 -2.274

**C=CCC[C@@H](Cl)[S@](C)=O, C6H11ClOS**

Harmonic vibrations (cm^-1): 38, 61, 72, 113, 160, 193, 204, 270, 276, 326, 348, 384, 433, 444, 652, 689, 706, 782, 860, 908, 943, 950, 964, 969, 1020, 1040, 1096, 1110, 1127, 1191, 1220, 1253, 1312, 1328, 1331, 1360, 1391, 1458, 1459, 1470, 1484, 1495, 1694, 3041, 3046, 3049, 3087, 3093, 3103, 3139, 3146, 3156, 3169, 3236
Zero-point energy: 4.392 eV
Entropy at 298.15 K (vibrations below 60 cm^-1 counted as 60): 441.9 J/(mol K)
Rotational constants (GHz): 1.635, 0.740, 0.634

20
C6H11ClOS
C -1.964 -2.168 -0.275
C -0.637 -2.166 -0.394
C 0.309 -1.880 0.729
C 1.144 -0.622 0.477
C 0.297 0.626 0.348
Cl -0.503 1.044 1.883
S 1.364 2.025 -0.148
C 0.041 3.182 -0.510
O 1.933 1.621 -1.456
H -2.440 -1.970 0.676
H -2.605 -2.374 -1.120
H -0.192 -2.361 -1.365
H 0.998 -2.718 0.851
H -0.245 -1.778 1.662
H 1.701 -0.721 -0.458
H 1.866 -0.479 1.282
H -0.477 0.512 -0.411
H -0.511 3.410 0.398
H -0.600 2.742 -1.271
H 0.522 4.077 -0.897

**CS(=O)(=O)C[C@@H](O)[C@@H]1CO1, C5H10O4S**

Harmonic vibrations (cm^-1): 46, 71, 110, 151, 197, 219, 249, 279, 302, 355, 363, 470, 473, 516, 528, 641, 711, 781, 830, 868, 883, 969, 985, 994, 999, 1068, 1099, 1141, 1165, 1174, 1184, 1208, 1263, 1291, 1312, 1357, 1374, 1394, 1422, 1436, 1457, 1462, 1468, 1530, 3034, 3063, 3067, 3128, 3129, 3145, 3170, 3195, 3228, 3773
Zero-point energy: 4.322 eV
Entropy at 298.15 K (vibrations below 60 cm^-1 counted as 60): 427.1 J/(mol K)
Rotational constants (GHz): 2.778, 0.602, 0.580

20
C5H10O4S
C -1.650 -2.046 0.804
S -2.022 -0.816 -0.402
O -2.806 0.209 0.223
O -2.508 -1.478 -1.577
C -0.451 -0.094 -0.840
C 0.154 0.788 0.231
O 0.633 -0.037 1.273
C 1.279 1.615 -0.347
C 2.644 1.103 -0.406
O 2.245 2.034 0.616
H -1.167 -1.575 1.654
H -2.611 -2.475 1.079
H -1.014 -2.801 0.353
H -0.699 0.487 -1.729
H 0.227 -0.898 -1.123
H -0.618 1.466 0.607
H 1.207 0.518 1.812
H 0.979 2.387 -1.047
H 3.331 1.509 -1.136
H 2.848 0.104 -0.046

**O=C(O)[C@@H](NC(F)F)OC(F)(F)F, C4H4F5NO3**

Harmonic vibrations (cm^-1): 34, 54, 62, 67, 96, 136, 175, 224, 290, 338, 436, 466, 489, 522, 536, 558, 602, 624, 630, 643, 712, 763, 806, 860, 970, 1034, 1059, 1100, 1186, 1191, 1213, 1225, 1262, 1295, 1328, 1374, 1412, 1418, 1456, 1544, 1825, 3098, 3148, 3572, 3770
Zero-point energy: 2.827 eV
Entropy at 298.15 K (vibrations below 60 cm^-1 counted as 60): 465.8 J/(mol K)
Rotational constants (GHz): 0.996, 0.679, 0.476

17
C4H4F5NO3
O -1.709 1.513 -0.767
C -1.114 0.540 -1.143
O -1.471 -0.218 -2.177
C 0.193 0.053 -0.512
N 0.408 0.755 0.705
C 1.708 1.214 0.958
F 2.183 2.029 -0.038
F 2.561 0.171 0.997
O 0.199 -1.371 -0.375
C -0.570 -1.914 0.590
F -1.736 -1.269 0.732
F -0.826 -3.166 0.253
F 0.023 -1.925 1.777
H -2.286 0.156 -2.535
H 0.991 0.218 -1.235
H -0.308 1.445 0.880
H 1.754 1.768 1.890